Bonds broken and formed, computed (isolated molecules, 298.15 K, bond dissociation enthalpies in kJ/mol, ±3 kJ/mol)

NC(=S)Nc1ccc(C(F)(F)F)cc1 + ammonia, N -> Nc1ccc(C(F)(F)F)cc1 + NC(N)=S; broken C-N in NC(=S)Nc1ccc(C(F)(F)F)cc1 393, N-H in ammonia, N 449; formed C-N in Nc1ccc(C(F)(F)F)cc1 442, N-H in NC(N)=S 403; ΔH 842 - 845 = -3 kJ/mol